## Calculated isomers (gas phase, 298.15 K)

### C9H20N3O8PS3 (±1.4 kJ/mol)

{"isomer": "CP(C)[C@]1(S(N)(=O)=O)C[C@H](NO)[C@]1(S(C)(=O)=O)S(=O)(=O)C/C=N/O", "relative_enthalpy_kj_per_mol": 28}
{"isomer": "CP(C)[C@]1(S(N)(=O)=O)C[C@H](NO)[C@@]1(S(C)(=O)=O)S(=O)(=O)C/C=N\\O", "relative_enthalpy_kj_per_mol": 13}
{"isomer": "CP(C)[C@]1(S(N)(=O)=O)C[C@H](NO)[C@]1(S(C)(=O)=O)S(=O)(=O)C/C=N\\O", "relative_enthalpy_kj_per_mol": 5}
{"isomer": "CP(C)[C@]1(S(N)(=O)=O)C[C@H](NO)[C@@]1(S(C)(=O)=O)S(=O)(=O)C/C=N/O", "relative_enthalpy_kj_per_mol": 0}

### C4H10S (±1 kJ/mol)

{"isomer": "CCSCC", "relative_enthalpy_kj_per_mol": 26}
{"isomer": "CSC(C)C", "relative_enthalpy_kj_per_mol": 19}
{"isomer": "CC(C)CS", "relative_enthalpy_kj_per_mol": 12}
{"isomer": "CC[C@H](C)S", "relative_enthalpy_kj_per_mol": 12}
{"isomer": "CC(C)(C)S", "relative_enthalpy_kj_per_mol": 0}

### C4H6F2OS (±0.8 kJ/mol)

{"isomer": "FC(F)CO/C=C/S", "relative_enthalpy_kj_per_mol": 9}
{"isomer": "FC(F)CO/C=C\\S", "relative_enthalpy_kj_per_mol": 0}

### C6H13F3OSi (±2 kJ/mol)

{"isomer": "C[Si](C)(C)[C@H](O)CC(F)(F)F", "relative_enthalpy_kj_per_mol": 16}
{"isomer": "C[Si](C)(C)CCOC(F)(F)F", "relative_enthalpy_kj_per_mol": 5}
{"isomer": "C[Si](C)(C)C[C@H](O)C(F)(F)F", "relative_enthalpy_kj_per_mol": 0}

### C16H25ClN6O (±1.4 kJ/mol)

{"isomer": "CN(c1ncccc1C(=O)N1CCC[C@H](NN)C1)[C@H]1CC[C@@H](Cl)N1", "relative_enthalpy_kj_per_mol": 25}
{"isomer": "CN(c1ncccc1C(=O)N1CCC[C@H](NN)C1)[C@@H]1CC[C@H](Cl)N1", "relative_enthalpy_kj_per_mol": 23}
{"isomer": "CN(c1ncccc1C(=O)N1CCC[C@H](NN)C1)[C@@H]1CC[C@@H](Cl)N1", "relative_enthalpy_kj_per_mol": 15}
{"isomer": "CN(c1ncccc1C(=O)N1CCC[C@H](NN)C1)[C@H]1CC[C@H](Cl)N1", "relative_enthalpy_kj_per_mol": 0}

### C11H20OS (±1 kJ/mol)

{"isomer": "C[C@H]1CS[C@H]2CCOC[C@H]2C[C@@H]1C", "relative_enthalpy_kj_per_mol": 26}
{"isomer": "C[C@H]1CS[C@H]2CCOC[C@H]2C[C@H]1C", "relative_enthalpy_kj_per_mol": 14}
{"isomer": "C[C@H]1CS[C@H]2CCOC[C@@H]2C[C@H]1C", "relative_enthalpy_kj_per_mol": 3}
{"isomer": "C[C@H]1CS[C@H]2CCOC[C@@H]2C[C@@H]1C", "relative_enthalpy_kj_per_mol": 0}